# Computed bond dissociation enthalpies (gas phase, 298.15 K, machine-learned potential, ±2 kJ/mol)

## COC1CCCC(Cl)C1

bond: radicals formed | bond dissociation enthalpy (kJ/mol)
C-H: COC1[CH]CCC(Cl)C1 + [H] | 417
C-H: COC1[CH]C(Cl)CCC1 + [H] | 417
C-H: COC1C[CH]CC(Cl)C1 + [H] | 416
C-H: COC1CC[CH]C(Cl)C1 + [H] | 413
C-H: COC1CCC[C](Cl)C1 + [H] | 405
C-H: [CH2]OC1CCCC(Cl)C1 + [H] | 399
C-H: CO[C]1CCCC(Cl)C1 + [H] | 399
C-O: C[O] + ClC1C[CH]CCC1 | 362
C-Cl: COC1C[CH]CCC1 + [Cl] | 360
C-O: [CH3] + [O]C1CCCC(Cl)C1 | 353

## COC1CCCC(OC(C)=O)C1

C-O: COC1CCCC([O])C1 + C[C]=O | 422
C-H: COC1CC[CH]C(OC(C)=O)C1 + [H] | 421
C-H: COC1[CH]C(OC(C)=O)CCC1 + [H] | 420
C-H: COC1[CH]CCC(OC(C)=O)C1 + [H] | 417
C-H: COC1CCC[C](OC(C)=O)C1 + [H] | 415
C-H: COC1C[CH]CC(OC(C)=O)C1 + [H] | 414
C-H: [CH2]C(=O)OC1CCCC(OC)C1 + [H] | 412
C-H: [CH2]OC1CCCC(OC(C)=O)C1 + [H] | 399
C-H: CO[C]1CCCC(OC(C)=O)C1 + [H] | 397
C-C: COC1CCCC(O[C]=O)C1 + [CH3] | 389
C-O: COC1C[CH]CCC1 + CC([O])=O | 378
C-O: C[O] + CC(=O)OC1C[CH]CCC1 | 361
C-O: [CH3] + CC(=O)OC1CCCC([O])C1 | 352

## COC1CCCC(OC)C1

C-H: COC1[CH]C(OC)CCC1 + [H] | 419
C-H: COC1[CH]CCC(OC)C1 + [H] | 417
C-H: COC1C[CH]CC(OC)C1 + [H] | 414
C-H: [CH2]OC1CCCC(OC)C1 + [H] | 399
C-H: CO[C]1CCCC(OC)C1 + [H] | 397
C-O: C[O] + COC1C[CH]CCC1 | 361
C-O: [CH3] + COC1CCCC([O])C1 | 350